## Tautomers (calculated, isolated molecules, 298.15 K, ±0.018 eV)

tautomer A: tautomer B, ΔH (A to B) (eV), ΔG (A to B) (eV), B at equilibrium (%)
- SC(S)=CCl: S=C(S)CCl, -0.174, -0.166, >99
- CC(=C(O)O)N(C)C: CC(C(=O)O)N(C)C, -0.897, -0.853, >99
- C=C(O)OCC=CSC: CSC=CCOC(C)=O, -1.121, -1.147, >99
- COc1cnc(=N)[nH]c1: COc1cnc(N)nc1, -0.812, -0.800, >99
- OB(O)C1CC=C(O)N1: O=C1CCC(B(O)O)N1, -1.091, -1.091, >99
- OB(O)C1CCC(O)=N1: O=C1CCC(B(O)O)N1, -0.408, -0.408, >99
- C=CC(O)=CC(F)(F)F: C=CC(=O)CC(F)(F)F, -0.267, -0.279, >99
- C=C(O)OC=COCS: CC(=O)OC=COCS, -1.157, -1.177, >99
- C=CC(N)=C(O)OCO: C=CC(N)C(=O)OCO, -0.820, -0.805, >99
- C=CC(=N)C(O)OCO: C=CC(N)C(=O)OCO, -0.709, -0.728, >99